## Bond dissociation enthalpies (calculated, isolated molecules, 298.15 K, ±0.02 eV)

### CC(=O)Nc1cocc1C(C)(C)C

bond: radicals formed, bond dissociation enthalpy (eV)
- C-C: [CH3] (methyl radical) + CC(C)(C)c1cocc1N[C]=O, 3.864
- C-N: C[C]=O (acetyl radical) + CC(C)(C)c1cocc1[NH], 3.479
- C-N: CC([NH])=O + CC(C)(C)c1[c]coc1, 4.946
- C-C: CC(=O)Nc1[c]coc1 + C[C](C)C (tert-butyl radical), 4.613
- C-C: C[C](C)c1cocc1NC(C)=O + [CH3] (methyl radical), 3.383
- C-H: [CH2]C(=O)Nc1cocc1C(C)(C)C + [H] (hydrogen atom), 4.236
- N-H: CC(=O)[N]c1cocc1C(C)(C)C + [H] (hydrogen atom), 3.966
- C-H: CC(=O)Nc1[c]occ1C(C)(C)C + [H] (hydrogen atom), 5.246
- C-H: CC(=O)Nc1co[c]c1C(C)(C)C + [H] (hydrogen atom), 5.165
- C-H: [CH2]C(C)(C)c1cocc1NC(C)=O + [H] (hydrogen atom), 4.353

### NCCC(=O)CBr

- C-N: [NH2] (amino radical) + [CH2]CC(=O)CBr, 3.774
- C-C: [CH2]N + [CH2]C(=O)CBr, 3.373
- C-C: [CH2]CN + O=[C]CBr, 3.686
- C-C: NCC[C]=O + [CH2]Br, 3.540
- C-Br: [CH2]C(=O)CCN + [Br] (bromine atom), 2.713
- N-H: [NH]CCC(=O)CBr + [H] (hydrogen atom), 4.361
- C-H: N[CH]CC(=O)CBr + [H] (hydrogen atom), 3.961
- C-H: NC[CH]C(=O)CBr + [H] (hydrogen atom), 4.038
- C-H: NCCC(=O)[CH]Br + [H] (hydrogen atom), 4.034